# Vibrations (calculated, gas phase, harmonic)

## COC[C@H]1CC[C@H](c2ccc(C#N)cc2)C1=O, C14H15NO2

Harmonic vibrations (cm^-1): 23, 33, 57, 66, 98, 111, 131, 158, 195, 224, 240, 266, 285, 305, 353, 388, 408, 450, 503, 535, 544, 553, 563, 603, 655, 691, 723, 764, 775, 842, 852, 868, 888, 915, 957, 975, 979, 989, 996, 1034, 1042, 1076, 1115, 1141, 1163, 1165, 1175, 1183, 1198, 1203, 1222, 1233, 1237, 1259, 1286, 1304, 1313, 1324, 1334, 1341, 1368, 1380, 1415, 1440, 1481, 1500, 1502, 1509, 1513, 1525, 1550, 1608, 1660, 1802, 2280, 2989, 2995, 3001, 3036, 3039, 3039, 3060, 3068, 3111, 3123, 3143, 3198, 3202, 3212, 3217
Zero-point energy: 689.5 kJ/mol
Entropy at 298.15 K (vibrations below 60 cm^-1 counted as 60): 529.7 J/(mol K)
Rotational constants (GHz): 1.368, 0.201, 0.185

## COC[C@H]1CC[C@@H](c2ccc(C#N)cc2)C1=O, C14H15NO2

Harmonic vibrations (cm^-1): 30, 35, 54, 71, 102, 113, 135, 156, 171, 221, 227, 272, 288, 291, 341, 406, 411, 466, 504, 539, 547, 562, 575, 607, 654, 681, 741, 761, 802, 846, 850, 858, 886, 906, 956, 969, 974, 995, 1011, 1036, 1042, 1088, 1113, 1127, 1141, 1165, 1168, 1186, 1200, 1204, 1217, 1223, 1238, 1250, 1294, 1297, 1320, 1326, 1340, 1347, 1354, 1375, 1415, 1447, 1480, 1492, 1500, 1506, 1510, 1525, 1549, 1612, 1661, 1800, 2279, 2990, 3003, 3012, 3036, 3051, 3063, 3073, 3076, 3108, 3129, 3141, 3180, 3182, 3207, 3209
Zero-point energy: 689.6 kJ/mol
Entropy at 298.15 K (vibrations below 60 cm^-1 counted as 60): 529.3 J/(mol K)
Rotational constants (GHz): 0.954, 0.254, 0.226

## CN(/C=C/CC(=O)O)C[N+](=O)[O-], C6H10N2O4

Harmonic vibrations (cm^-1): 29, 34, 46, 64, 82, 152, 170, 196, 249, 265, 320, 360, 414, 460, 505, 529, 558, 596, 648, 654, 704, 804, 875, 881, 920, 956, 972, 1050, 1109, 1132, 1153, 1157, 1218, 1231, 1299, 1315, 1344, 1345, 1390, 1399, 1410, 1430, 1460, 1463, 1489, 1493, 1534, 1621, 1730, 1820, 3034, 3043, 3094, 3097, 3109, 3133, 3165, 3170, 3184, 3774
Zero-point energy: 453.6 kJ/mol
Entropy at 298.15 K (vibrations below 60 cm^-1 counted as 60): 476.4 J/(mol K)
Rotational constants (GHz): 1.617, 0.429, 0.384